Bond dissociation enthalpies, computed (isolated molecules, 298.15 K, some bonds left out, ±1.9 kJ/mol)

**CONC(N)=O**

bond	radicals formed	bond dissociation enthalpy (kJ/mol)
N-H	CONC([NH])=O + [H]	469
C-N	CON[C]=O + [NH2]	416
C-H	[CH2]ONC(N)=O + [H]	411
N-H	CO[N]C(N)=O + [H]	364
C-N	CO[NH] + N[C]=O	318
N-O	C[O] + [NH]C(N)=O	250
C-O	[CH3] + NC(=O)N[O]	226

**CP(C)NC(=O)NCO**

bond	radicals formed	bond dissociation enthalpy (kJ/mol)
O-H	CP(C)NC(=O)NC[O] + [H]	451
N-H	CP(C)NC(=O)[N]CO + [H]	449
C-H	[CH2]P(C)NC(=O)NCO + [H]	412
C-N	CP(C)N[C]=O + [NH]CO	402
C-N	CP(C)NC([NH])=O + [CH2]O	400
C-H	CP(C)NC(=O)N[CH]O + [H]	393
C-O	[CH2]NC(=O)NP(C)C + [OH]	392
N-H	CP(C)[N]C(=O)NCO + [H]	381
C-N	CP(C)[NH] + O=[C]NCO	366
N-P	C[P]C + [NH]C(=O)NCO	365
C-P	[CH3] + C[P]NC(=O)NCO	305

**CP(C)NC(=O)NN**

bond	radicals formed	bond dissociation enthalpy (kJ/mol)
C-H	[CH2]P(C)NC(=O)NN + [H]	412
N-H	CP(C)[N]C(=O)NN + [H]	380
N-P	C[P]C + [NH]C(=O)NN	361
C-N	CP(C)[NH] + NN[C]=O	357
N-H	CP(C)NC(=O)N[NH] + [H]	343
N-H	CP(C)NC(=O)[N]N + [H]	329
C-N	CP(C)N[C]=O + [NH]N	323
N-N	CP(C)NC([NH])=O + [NH2]	306
C-P	[CH3] + C[P]NC(=O)NN	305

**CS(=O)(=O)NC(N)=O**

bond	radicals formed	bond dissociation enthalpy (kJ/mol)
N-H	CS(=O)(=O)NC([NH])=O + [H]	475
N-H	CS(=O)(=O)[N]C(N)=O + [H]	466
C-H	[CH2]S(=O)(=O)NC(N)=O + [H]	436
C-N	CS(=O)(=O)N[C]=O + [NH2]	429
C-N	CS([NH])(=O)=O + N[C]=O	399
N-S	C[S](=O)=O + [NH]C(N)=O	333
C-S	[CH3] + NC(=O)N[S](=O)=O	322

**N#CNC(=O)NC(F)F**

bond	radicals formed	bond dissociation enthalpy (kJ/mol)
C-F	N#CNC(=O)N[CH]F + [F]	503
C-N	[C]#N + [NH]C(=O)NC(F)F	488
N-H	N#CNC(=O)[N]C(F)F + [H]	477
C-H	N#CNC(=O)N[C](F)F + [H]	444
C-N	N#CNC([NH])=O + F[CH]F	434
C-N	N#CN[C]=O + [NH]C(F)F	428
N-H	N#C[N]C(=O)NC(F)F + [H]	422
C-N	N#C[NH] + O=[C]NC(F)F	354

**N#CNC(=O)NO**

bond	radicals formed	bond dissociation enthalpy (kJ/mol)
N-H	N#C[N]C(=O)NO + [H]	408
N-H	N#CNC(=O)[N]O + [H]	350
C-N	N#CN[C]=O + [NH]O	333
O-H	N#CNC(=O)N[O] + [H]	320
N-O	N#CNC([NH])=O + [OH]	285